# Conformers (calculated, isolated molecules, atoms numbered as in the SMILES, hydrogens last, machine-learned potential, ±0.4 kJ/mol)

## C[S@@](=O)[C@H]1NC(=O)NC1=O

| conformer | shape | relative energy (kJ/mol) |
| --- | --- | --- |
| 1 | C1-S2-C4-N5 -69° | 0.0 |
| 2 | C1-S2-C4-N5 -178° | 5.8 |
| 3 | C1-S2-C4-N5 53° | 23.7 |

## CS[C@@H]1NC(=O)NC1=O

| conformer | shape | relative energy (kJ/mol) |
| --- | --- | --- |
| 1 | C1-S2-C3-N4 66° | 0.0 |
| 2 | C1-S2-C3-N4 -172° | 2.5 |
| 3 | C1-S2-C3-N4 -74° | 11.3 |